# Vibrations (calculated, gas phase, harmonic)

## CSN1CCO[C@H](C(F)(F)F)C1, C6H10F3NOS

Harmonic vibrations (cm^-1): 53, 68, 111, 125, 140, 179, 224, 253, 292, 312, 329, 371, 406, 434, 499, 542, 575, 605, 692, 706, 752, 864, 901, 940, 963, 965, 995, 1012, 1097, 1104, 1143, 1174, 1185, 1203, 1222, 1256, 1306, 1309, 1318, 1338, 1344, 1384, 1397, 1420, 1450, 1469, 1488, 1491, 1500, 1504, 2980, 2992, 3020, 3023, 3043, 3105, 3122, 3127, 3135, 3137
Zero-point energy: 105.9 kcal/mol
Entropy at 298.15 K (vibrations below 60 cm^-1 counted as 60): 453.5 J/(mol K)
Rotational constants (GHz): 1.489, 0.469, 0.408

## N#CC[C@H]1[C@@H]2CCC[C@H]12, C8H11N

Harmonic vibrations (cm^-1): 61, 95, 219, 256, 264, 307, 366, 379, 546, 634, 636, 793, 831, 861, 890, 906, 924, 937, 959, 990, 1031, 1041, 1083, 1099, 1109, 1144, 1186, 1190, 1213, 1249, 1273, 1305, 1319, 1332, 1341, 1362, 1368, 1472, 1478, 1497, 1500, 1520, 2296, 3044, 3047, 3055, 3065, 3090, 3094, 3100, 3118, 3158, 3168, 3178
Zero-point energy: 109.2 kcal/mol
Entropy at 298.15 K (vibrations below 60 cm^-1 counted as 60): 374.7 J/(mol K)
Rotational constants (GHz): 3.940, 0.943, 0.848

## N#CC[C@@H]1[C@@H]2CCC[C@H]12, C8H11N

Harmonic vibrations (cm^-1): 16, 107, 184, 204, 267, 369, 404, 458, 550, 668, 697, 762, 785, 815, 886, 889, 906, 930, 955, 995, 1035, 1041, 1054, 1103, 1120, 1123, 1193, 1220, 1233, 1256, 1270, 1319, 1330, 1332, 1340, 1370, 1389, 1457, 1477, 1501, 1507, 1533, 2295, 3043, 3053, 3072, 3075, 3083, 3096, 3116, 3126, 3160, 3179, 3191
Zero-point energy: 109.4 kcal/mol
Entropy at 298.15 K (vibrations below 60 cm^-1 counted as 60): 372.3 J/(mol K)
Rotational constants (GHz): 2.870, 1.290, 1.176